Distorted molecules: computed positions (Å), relaxed positions (Å), forces (eV/Å, ±0.009) and work on the way back, half of force times distance (eV); atoms in the order of the SMILES, hydrogens last

C(=C/Oc1ccccc1)/Cc1ccccc1

atom x y z x0 y0 z0 Fx Fy Fz work
C1 -0.418 1.134 1.871 -0.420 1.105 1.869 1.711 -2.625 -0.617 0.037
C2 0.844 1.235 1.380 0.813 1.250 1.396 -3.011 1.579 0.929 0.066
O3 1.582 0.179 1.109 1.617 0.164 1.142 1.215 -1.974 0.408 0.043
C4 2.419 0.224 0.049 2.414 0.234 0.028 0.180 0.356 -1.500 0.017
C5 3.547 -0.609 -0.013 3.540 -0.584 0.020 -0.947 0.003 2.756 0.049
C6 4.395 -0.544 -1.069 4.375 -0.583 -1.086 -0.846 0.518 -1.578 0.012
C7 4.085 0.233 -2.187 4.096 0.230 -2.183 0.097 0.128 -0.135 0.000
C8 2.913 0.998 -2.167 2.965 1.034 -2.167 1.455 0.353 -0.869 0.044
C9 2.107 1.035 -1.053 2.111 1.039 -1.065 -0.648 -0.070 0.321 -0.003
C10 -1.098 -0.232 2.084 -1.105 -0.213 2.072 0.396 1.065 -0.943 0.014
C11 -2.160 -0.462 1.014 -2.177 -0.451 1.035 -0.839 0.132 2.154 0.030
C12 -1.836 -0.626 -0.304 -1.823 -0.621 -0.305 0.263 -0.092 -0.562 0.002
C13 -2.790 -0.832 -1.278 -2.793 -0.841 -1.273 -0.231 -0.034 0.324 0.001
C14 -4.122 -0.877 -0.906 -4.138 -0.890 -0.915 -0.907 -0.181 -1.195 0.014
C15 -4.495 -0.696 0.412 -4.502 -0.718 0.414 -0.391 -0.196 0.907 0.004
C16 -3.513 -0.500 1.402 -3.525 -0.500 1.382 -0.476 0.204 -0.713 0.010
H17 -0.959 1.987 2.107 -0.969 2.010 2.093 -0.731 1.499 0.329 0.019
H18 1.252 2.208 1.199 1.277 2.214 1.228 0.498 0.339 -0.128 0.005
H19 3.774 -1.224 0.887 3.744 -1.202 0.883 -0.218 0.423 -0.889 0.010
H20 5.201 -1.195 -1.125 5.251 -1.217 -1.092 1.516 -0.904 0.120 0.050
H21 4.773 0.233 -3.049 4.751 0.230 -3.042 -0.584 0.082 0.502 0.008
H22 2.745 1.657 -3.020 2.732 1.659 -3.017 -0.330 -0.244 0.247 0.002
H23 1.200 1.647 -1.080 1.218 1.645 -1.066 0.364 -0.282 0.224 0.005
H24 -1.555 -0.244 3.062 -1.554 -0.246 3.066 -0.176 -0.121 0.298 0.001
H25 -0.336 -1.005 2.035 -0.365 -1.011 2.020 -0.010 -0.092 0.041 0.000
H26 -0.811 -0.600 -0.573 -0.777 -0.581 -0.586 0.867 0.037 -0.267 0.017
H27 -2.509 -0.977 -2.300 -2.503 -0.976 -2.306 0.125 -0.020 -0.336 0.001
H28 -4.874 -1.057 -1.702 -4.895 -1.062 -1.667 0.425 0.153 0.767 0.009
H29 -5.556 -0.765 0.708 -5.543 -0.753 0.700 0.711 0.156 -0.248 0.007
H30 -3.864 -0.320 2.425 -3.811 -0.369 2.418 0.519 -0.195 -0.349 0.020

Sum of the work: 0.493 eV. Energy above the relaxed shape: 0.486 eV

C=CO[C@@H](/C=C\CC(C)=O)C(=C)C

atom x y z x0 y0 z0 Fx Fy Fz work
C1 2.723 1.811 -1.391 2.695 1.859 -1.413 -1.142 -0.622 -0.459 0.006
C2 2.056 1.248 -2.431 2.064 1.277 -2.434 1.519 1.342 0.645 0.025
O3 0.942 0.529 -2.372 0.961 0.493 -2.405 -0.171 -0.991 -1.053 0.034
C4 0.431 0.160 -1.108 0.419 0.189 -1.115 -0.144 1.657 0.471 0.023
C5 -0.296 1.361 -0.585 -0.286 1.391 -0.555 -0.635 0.505 2.650 0.044
C6 -0.568 1.558 0.751 -0.561 1.597 0.732 -0.597 2.080 -2.661 0.064
C7 -0.221 0.657 1.845 -0.227 0.653 1.840 0.067 -0.344 0.095 0.000
C8 -1.444 0.079 2.509 -1.459 0.068 2.513 -0.243 -0.410 0.548 0.005
C9 -1.207 -1.033 3.476 -1.203 -1.051 3.489 0.883 -0.768 1.116 0.016
O10 -2.564 0.469 2.301 -2.573 0.477 2.278 -0.381 0.420 -0.368 0.008
C11 -0.425 -1.022 -1.297 -0.443 -1.040 -1.301 -0.230 -1.719 -0.310 0.018
C12 -1.670 -1.136 -0.831 -1.693 -1.122 -0.840 0.001 1.170 0.180 0.007
C13 0.279 -2.166 -2.007 0.235 -2.181 -2.000 -4.472 -0.611 -0.428 0.101
H14 3.583 2.387 -1.627 3.578 2.440 -1.630 0.548 0.290 -0.041 0.006
H15 2.366 1.788 -0.360 2.360 1.800 -0.391 0.197 -0.074 -0.407 0.005
H16 2.422 1.419 -3.461 2.411 1.387 -3.453 -0.448 -0.352 0.667 0.011
H17 1.256 -0.075 -0.420 1.261 -0.095 -0.470 0.098 -0.172 -0.255 0.008
H18 -0.650 2.096 -1.310 -0.599 2.118 -1.294 0.183 -0.303 0.154 0.003
H19 -1.142 2.504 1.003 -1.108 2.488 1.011 0.744 -1.351 -0.207 0.023
H20 0.326 1.182 2.625 0.341 1.162 2.627 0.216 0.013 0.147 0.002
H21 0.395 -0.167 1.486 0.396 -0.176 1.503 0.117 -0.098 0.194 0.002
H22 -0.886 -1.929 2.917 -0.840 -1.921 2.942 0.165 0.368 0.182 0.008
H23 -0.398 -0.771 4.228 -0.430 -0.767 4.203 -0.864 -0.355 -0.959 0.025
H24 -2.115 -1.334 4.013 -2.121 -1.305 4.010 0.208 0.433 -0.206 0.006
H25 -2.169 -0.292 -0.355 -2.178 -0.297 -0.340 0.185 -0.240 -0.035 0.000
H26 -2.259 -2.015 -0.946 -2.257 -2.037 -0.963 -0.103 -0.624 -0.161 0.008
H27 -0.389 -3.101 -1.970 -0.395 -3.067 -1.997 0.852 1.384 -0.214 0.024
H28 1.124 -2.422 -1.517 1.182 -2.424 -1.513 3.056 -0.636 1.325 0.092
H29 0.443 -1.895 -3.026 0.468 -1.916 -3.030 0.389 0.009 -0.610 0.006

Sum of the work: 0.579 eV. Energy above the relaxed shape: 0.575 eV

NC[C@@H]1C[C@@H]1Oc1ccccc1

atom x y z x0 y0 z0 Fx Fy Fz work
N1 -2.452 -0.373 0.244 -2.414 -0.354 0.245 1.043 0.975 -0.894 0.029
C2 -1.736 -1.530 -0.328 -1.778 -1.550 -0.304 -3.251 -1.655 1.895 0.108
C3 -1.073 -1.273 -1.564 -1.074 -1.238 -1.595 1.765 1.929 -2.947 0.079
C4 0.044 -2.188 -2.100 -0.021 -2.198 -2.098 -1.446 2.064 3.253 0.040
C5 0.409 -0.810 -1.613 0.379 -0.852 -1.609 -2.222 -2.158 -1.465 0.076
O6 1.081 -0.903 -0.468 1.104 -0.847 -0.412 2.056 1.371 2.935 0.144
C7 1.157 0.283 0.262 1.103 0.316 0.301 -2.240 -0.327 -2.454 0.007
C8 0.376 1.383 -0.055 0.393 1.457 -0.065 -1.329 2.061 -1.913 0.075
C9 0.441 2.559 0.726 0.461 2.590 0.747 -0.174 0.987 -0.224 0.011
C10 1.219 2.612 1.877 1.222 2.593 1.905 0.788 -1.522 1.159 0.032
C11 1.920 1.409 2.261 1.929 1.445 2.259 -0.796 1.655 -1.846 0.028
C12 1.905 0.339 1.363 1.873 0.311 1.465 2.004 -1.931 4.147 0.206
H13 -1.794 0.307 0.618 -1.712 0.269 0.626 0.155 -0.087 -0.430 0.006
H14 -3.012 -0.558 1.039 -3.025 -0.605 1.010 -0.690 -0.942 0.548 0.019
H15 -2.533 -2.319 -0.553 -2.565 -2.279 -0.509 0.725 0.964 0.279 0.014
H16 -1.133 -2.022 0.397 -1.067 -2.025 0.380 1.002 -0.312 0.574 0.029
H17 -1.733 -0.754 -2.283 -1.694 -0.752 -2.337 0.531 -0.510 0.191 0.005
H18 0.062 -2.308 -3.090 0.048 -2.406 -3.154 0.104 -0.935 -3.490 0.157
H19 0.249 -2.971 -1.419 0.225 -3.022 -1.442 0.521 -0.747 0.160 0.011
H20 0.763 -0.127 -2.352 0.712 -0.113 -2.327 0.022 0.617 -0.251 0.001
H21 -0.289 1.494 -0.997 -0.217 1.465 -0.954 1.294 -0.714 1.739 0.094
H22 -0.090 3.511 0.413 -0.095 3.471 0.461 0.511 -1.536 0.281 0.036
H23 1.266 3.476 2.550 1.268 3.476 2.526 -0.123 -0.274 -0.550 0.006
H24 2.538 1.350 3.137 2.530 1.434 3.158 -0.052 0.062 0.226 0.005
H25 2.359 -0.607 1.770 2.417 -0.586 1.723 -0.195 0.965 -0.922 0.026

Sum of the work: 1.243 eV. Energy above the relaxed shape: 1.224 eV

C=CO[C@@H](/C=C\[C@H]1CO1)c1ccco1

atom x y z x0 y0 z0 Fx Fy Fz work
C1 -2.294 1.307 1.786 -2.281 1.258 1.794 -2.910 -2.403 0.117 0.040
C2 -1.236 2.058 1.778 -1.213 2.057 1.811 2.728 2.965 1.242 0.050
O3 0.017 1.873 1.206 -0.018 1.881 1.195 -1.501 0.134 0.247 0.025
C4 0.135 0.659 0.479 0.153 0.655 0.481 3.684 1.518 0.031 0.030
C5 -0.527 0.727 -0.791 -0.577 0.710 -0.834 -2.091 -0.263 -3.394 0.127
C6 -1.106 -0.309 -1.458 -1.128 -0.327 -1.466 -0.028 0.851 1.138 -0.012
C7 -1.171 -1.682 -0.980 -1.136 -1.719 -0.982 -0.655 -2.361 -1.006 0.033
C8 -2.382 -2.605 -1.275 -2.277 -2.594 -1.272 4.389 2.237 -0.894 0.241
O9 -1.057 -2.697 -2.057 -1.065 -2.720 -2.008 -2.074 0.775 1.581 0.038
C10 1.661 0.469 0.280 1.615 0.472 0.275 -3.880 0.250 -1.329 0.093
C11 2.392 0.360 -0.832 2.396 0.381 -0.831 1.099 -0.140 -2.430 0.000
C12 3.738 0.123 -0.359 3.734 0.186 -0.359 0.881 0.919 0.593 0.027
C13 3.653 0.228 1.031 3.653 0.170 0.993 -2.933 -0.238 -6.171 0.124
O14 2.349 0.328 1.360 2.368 0.338 1.401 1.200 0.313 2.884 0.072
H15 -3.218 1.538 2.396 -3.145 1.555 2.365 1.492 0.071 -0.853 0.068
H16 -2.355 0.336 1.252 -2.337 0.341 1.229 0.121 0.872 0.329 -0.001
H17 -1.166 3.010 2.381 -1.206 2.984 2.366 -0.306 -1.147 -0.828 0.027
H18 -0.173 -0.098 1.108 -0.220 -0.156 1.115 -0.941 -1.909 1.200 0.082
H19 -0.594 1.701 -1.326 -0.622 1.696 -1.279 0.253 -0.626 0.829 0.018
H20 -1.682 -0.164 -2.351 -1.615 -0.173 -2.421 0.158 0.386 -0.492 0.021
H21 -0.518 -1.951 -0.162 -0.533 -1.952 -0.113 -0.178 -0.032 0.280 0.008
H22 -3.163 -2.150 -1.834 -3.113 -2.194 -1.833 -0.591 -0.077 -0.314 -0.013
H23 -2.504 -3.415 -0.624 -2.498 -3.416 -0.603 -0.476 -0.997 0.635 0.006
H24 2.057 0.460 -1.905 2.057 0.438 -1.850 0.389 -0.244 1.661 0.048
H25 4.686 0.043 -0.958 4.627 0.074 -0.946 -1.333 0.022 0.804 0.044
H26 4.301 0.026 1.717 4.381 0.056 1.774 3.505 -0.877 4.143 0.245

Sum of the work: 1.444 eV. Energy above the relaxed shape: 1.446 eV